Calculated reaction enthalpies from bond strengths (gas phase, 298.15 K, bond dissociation enthalpies in kcal/mol, machine-learned potential, ±0.4 kcal/mol):

CC#CC(C)C + N (ammonia) -> CC#CC(C)N + C (methane): ΔH 5.8 kcal/mol
  broken: C-C in CC#CC(C)C 77.6, N-H in N (ammonia) 107.2
  formed: C-N in CC#CC(C)N 74.3, C-H in C (methane) 104.7

CC#CC(F)(F)F + OO (hydrogen peroxide) -> OC(F)(F)F + CC#CO: ΔH -58.8 kcal/mol
  broken: C-C in CC#CC(F)(F)F 126.2, O-O in OO (hydrogen peroxide) 50.1
  formed: C-O in OC(F)(F)F 114.6, C-O in CC#CO 120.5

CC#CC1CCC1 (propynylcyclobutane) + Cl (hydrogen chloride) -> CC#CC1(Cl)CCC1 + [H][H] (hydrogen): ΔH 14.1 kcal/mol
  broken: C-H in CC#CC1CCC1 (propynylcyclobutane) 88.3, Cl-H in Cl (hydrogen chloride) 103.0
  formed: C-Cl in CC#CC1(Cl)CCC1 73.1, H-H in [H][H] (hydrogen) 104.1

CC#CC1CO1 (propynyloxirane) + OO (hydrogen peroxide) -> OC1CO1 (hydroxyoxirane) + CC#CO: ΔH -47.7 kcal/mol
  broken: C-C in CC#CC1CO1 (propynyloxirane) 128.2, O-O in OO (hydrogen peroxide) 50.1
  formed: C-O in OC1CO1 (hydroxyoxirane) 105.5, C-O in CC#CO 120.5

CC#CC=O + S (hydrogen sulfide) -> CC#CC(=O)S + [H][H] (hydrogen): ΔH 2.8 kcal/mol
  broken: C-H in CC#CC=O 87.8, S-H in S (hydrogen sulfide) 90.9
  formed: C-S in CC#CC(=O)S 71.8, H-H in [H][H] (hydrogen) 104.1

CC#CCCl + N (ammonia) -> NCCl + C#CC (propyne): ΔH 4.8 kcal/mol
  broken: C-C in CC#CCCl 120.0, N-H in N (ammonia) 107.2
  formed: C-N in NCCl 89.0, C-H in C#CC (propyne) 133.4

CC#CCF + N (ammonia) -> CC#CN + CF (fluoromethane): ΔH 10.5 kcal/mol
  broken: C-C in CC#CCF 123.1, N-H in N (ammonia) 107.2
  formed: C-N in CC#CN 118.8, C-H in CF (fluoromethane) 101.0